## Bonds broken and formed (computed, gas phase, 298.15 K, bond dissociation enthalpies in kcal/mol, machine-learned potential, ±0.5 kcal/mol)

Brc1cnncn1 + hydrogen chloride (Cl) -> Clc1cnncn1 + hydrogen bromide (Br): ΔH 0.4 kcal/mol
  broken: C-Br in Brc1cnncn1 74.8, Cl-H in hydrogen chloride (Cl) 103.0
  formed: C-Cl in Clc1cnncn1 90.2, Br-H in hydrogen bromide (Br) 87.2

OCC=CCS + chloromethane (CCl) -> CC=CCO + SCCl: ΔH 1.0 kcal/mol
  broken: C-C in OCC=CCS 95.3, C-Cl in chloromethane (CCl) 83.6
  formed: C-C in CC=CCO 101.9, C-Cl in SCCl 76.0